# Bonds broken and formed, computed (gas phase, 298.15 K, bond dissociation enthalpies in kJ/mol, ±2 kJ/mol)

COC(=O)CC(N)CC(N)=O + chlorine, ClCl → COC(=O)CC(N)CCl + NC(=O)Cl
Broken: C-C in COC(=O)CC(N)CC(N)=O 377, Cl-Cl in chlorine, ClCl 242
Formed: C-Cl in COC(=O)CC(N)CCl 359, C-Cl in NC(=O)Cl 353
ΔH = 619 - 712 = -93 kJ/mol